Electron affinities of radicals, computed (gas phase, 298.15 K, from a machine-learned potential, ±0.5 kcal/mol)

radical	anion	electron affinity (kcal/mol)
FC(F)(F)c1cc([S])on1	FC(F)(F)c1cc([S-])on1	76.2
N#Cc1cc(C([O])=O)on1	N#Cc1cc(C(=O)[O-])on1	106.4